Calculated positions (Å) and forces (eV/Å, ±0.009), distorted molecules. Atoms in the order of the SMILES, hydrogens last

# C=C(C)[C@@H](C=O)CC(N)=O

Energy above the relaxed shape: 0.388 eV

Positions:
C1 -0.713 -0.553 -1.775
C2 0.232 0.171 -1.170
C3 1.662 0.155 -1.615
C4 -0.064 1.012 0.053
C5 -1.538 1.308 0.162
O6 -2.239 1.013 1.104
C7 0.542 0.434 1.344
C8 0.359 -1.068 1.464
N9 -0.861 -1.470 1.893
O10 1.260 -1.843 1.193
H11 -1.613 -0.572 -1.470
H12 -0.472 -1.167 -2.630
H13 2.017 1.166 -1.823
H14 1.782 -0.447 -2.513
H15 2.295 -0.270 -0.834
H16 0.399 1.994 -0.114
H17 -1.966 1.845 -0.700
H18 0.098 0.942 2.200
H19 1.613 0.611 1.348
H20 -1.060 -2.453 1.880
H21 -1.610 -0.803 1.962

Forces:
C1 6.169 0.138 -2.063
C2 0.103 -0.086 -0.128
C3 0.016 0.024 0.030
C4 0.000 0.031 0.024
C5 -0.001 -0.013 0.018
O6 0.006 0.007 -0.020
C7 -0.035 -0.005 -0.004
C8 0.076 -0.019 -0.014
N9 -0.029 0.003 -0.004
O10 -0.038 0.026 0.014
H11 -6.379 -0.112 2.162
H12 0.104 0.024 -0.013
H13 0.013 0.003 0.006
H14 -0.009 0.001 -0.002
H15 -0.005 0.003 -0.006
H16 -0.011 -0.007 -0.005
H17 -0.001 -0.006 0.002
H18 0.002 -0.002 -0.007
H19 0.011 0.001 0.002
H20 0.003 -0.009 0.006
H21 0.004 -0.001 0.002

# CS(=O)(=O)C[C@@H](O)c1ccco1

Energy above the relaxed shape: 11.416 eV

Positions:
C1 1.509 -0.069 1.530
S2 -0.130 -0.868 1.865
O3 0.049 -2.000 2.957
O4 -0.996 -0.115 2.247
C5 -0.722 -1.822 0.422
C6 -1.372 -0.725 -0.464
O7 -2.804 -0.024 -0.001
C8 -0.382 0.291 -1.089
C9 -0.396 1.755 -1.068
C10 0.875 2.055 -1.731
C11 1.198 0.989 -2.127
O12 0.644 -0.222 -1.631
H13 2.150 -0.941 1.056
H14 1.046 0.694 0.794
H15 1.891 0.311 2.287
H16 -1.419 -2.348 0.750
H17 0.035 -2.249 -0.220
H18 -1.796 -1.416 -1.427
H19 -2.013 0.346 0.919
H20 -1.284 2.240 -0.477
H21 1.084 3.189 -1.915
H22 2.301 0.674 -2.416

Forces:
C1 -5.109 -4.842 -9.469
S2 23.353 -26.107 -2.843
O3 0.583 3.336 -4.024
O4 -22.384 21.417 8.247
C5 5.522 8.134 -2.994
C6 -3.551 -1.066 -4.821
O7 7.920 0.022 3.517
C8 -5.894 3.238 4.151
C9 -2.496 -3.930 2.141
C10 -7.123 14.137 4.261
C11 12.299 -13.899 -5.462
O12 1.851 1.765 -2.404
H13 -1.237 2.142 0.763
H14 1.799 -0.836 0.755
H15 3.145 3.287 7.115
H16 -5.633 -5.174 3.113
H17 0.218 -0.455 0.467
H18 1.071 1.949 2.300
H19 -4.518 -0.813 -3.038
H20 2.203 -0.406 -1.608
H21 0.441 -2.798 0.119
H22 -2.459 0.901 -0.285

# COC[C@@H]1C(=O)OC[C@H]1CN

Energy above the relaxed shape: 8.947 eV

Positions:
C1 0.598 2.271 2.128
O2 0.511 1.169 1.346
C3 0.312 1.596 0.171
C4 0.434 0.138 -0.798
C5 0.477 0.475 -2.247
O6 0.804 1.644 -2.928
O7 -0.017 -0.396 -2.891
C8 -0.510 -1.487 -2.272
C9 -0.610 -0.820 -0.558
C10 -0.225 -1.961 0.338
N11 -0.956 -1.466 1.547
H12 0.794 1.915 3.106
H13 1.111 3.283 1.782
H14 -0.390 2.553 2.319
H15 -0.747 1.758 0.299
H16 0.903 2.349 -0.325
H17 1.256 -0.195 -0.603
H18 -1.528 -1.969 -2.523
H19 0.442 -2.231 -2.156
H20 -1.580 -0.277 -0.569
H21 0.602 -2.620 0.243
H22 -1.273 -2.883 -0.086
H23 -0.573 -2.106 2.424
H24 -0.330 -0.632 1.822

Forces:
C1 0.030 2.549 2.253
O2 4.911 -2.147 4.876
C3 -3.047 -3.361 -7.807
C4 -6.802 8.744 -0.457
C5 3.234 11.975 -0.281
O6 -1.001 -5.921 4.435
O7 -3.559 -4.608 -7.335
C8 0.983 -3.046 5.320
C9 0.464 -2.104 -5.218
C10 -8.731 -1.298 -0.805
N11 4.917 -1.355 4.639
H12 1.515 0.117 1.027
H13 -0.257 -2.653 0.404
H14 -2.090 1.238 -0.143
H15 -1.104 1.389 -2.205
H16 0.393 0.400 0.327
H17 9.562 -3.703 2.660
H18 1.975 1.216 -0.335
H19 -2.734 1.016 -0.554
H20 0.276 -1.276 0.941
H21 1.224 0.429 0.267
H22 2.998 1.870 0.918
H23 -1.652 1.462 -2.457
H24 -1.504 -0.937 -0.472